Geometry, calculated (isolated molecules, Å, at the energy minimum)

34
C15H17ClO
O 3.077 1.052 -0.150
H 3.268 -1.294 -2.257
H 4.593 -0.226 -1.713
C -1.597 0.050 1.925
C 1.457 -0.700 -0.295
C 0.624 0.012 0.757
H -1.498 2.023 -0.127
C -2.736 0.663 -2.956
C 0.469 0.694 3.168
H 1.623 -1.747 -0.019
C 2.798 -0.051 -0.565
H 2.266 0.072 2.153
H -0.830 -1.567 0.777
H 0.637 1.082 0.527
C -1.018 0.587 3.001
H 4.152 -1.677 -0.790
C -2.375 1.642 -2.038
H -2.677 -0.018 1.877
H -1.644 0.959 3.803
Cl -3.483 1.127 -4.448
C -1.904 -1.040 -1.493
H -1.726 -2.087 -1.284
H -2.803 -1.428 -3.414
H -2.563 2.682 -2.260
C -0.835 -0.470 0.731
H 0.931 -0.727 -1.256
C -1.523 -0.081 -0.557
C -1.774 1.263 -0.846
C 1.204 -0.174 2.156
H 0.743 0.406 4.185
C 3.768 -0.854 -1.394
C -2.510 -0.680 -2.693
H 0.777 1.738 3.055
H 1.108 -1.228 2.438
SMILES: CC(=O)C[C@@H]1CCC=C[C@H]1c1ccc(Cl)cc1

34
C15H17FO
C -1.196 -1.707 0.021
C 0.866 -1.206 -2.064
H 0.382 -1.375 -4.087
H 1.543 -0.885 1.821
C 0.950 2.278 2.684
H -0.708 1.308 0.831
H 0.310 3.160 2.681
H -1.060 2.159 -2.031
H 1.853 2.469 3.254
H 0.203 -1.981 3.611
C 0.139 1.762 0.310
C -1.951 -2.319 1.016
C -0.404 0.549 -3.306
O 2.443 1.660 0.936
C 0.444 1.026 -0.986
H -2.923 -2.744 0.811
C 1.299 1.874 1.275
H -1.593 0.574 -1.507
H 1.297 1.520 -1.460
H 1.902 -0.419 -0.402
H -0.168 2.789 0.083
H -1.308 0.427 -3.905
C -0.179 -1.886 2.605
H 0.383 1.470 3.150
C 0.558 -1.276 1.596
H -1.582 -1.671 -0.988
C -1.428 -2.391 2.294
H 0.228 1.256 -3.853
C -0.746 1.118 -1.935
H 1.351 -2.175 -2.053
F -2.150 -2.984 3.260
C 0.872 -0.446 -0.766
C 0.061 -1.164 0.296
C 0.311 -0.766 -3.194
SMILES: CC(=O)C[C@@H]1CCC=C[C@@H]1c1ccc(F)cc1

34
C15H18O
C -1.943 -1.751 2.127
H 1.568 -0.771 0.942
C 1.379 -0.874 -3.247
H -1.089 -1.049 4.052
C 0.534 -0.432 1.031
C -0.329 -1.432 0.222
C -0.223 -1.231 -1.282
H 0.851 0.033 3.166
H 0.393 4.554 -1.049
H 2.365 0.784 -0.546
H -1.837 -2.834 2.250
C 1.162 -1.417 -1.860
H 0.570 -1.179 -3.911
C -0.924 -1.057 2.981
H 0.062 -2.426 0.456
H -2.947 -1.506 2.479
H -0.865 -1.958 -1.793
H -2.382 -2.057 0.038
C 0.167 -0.466 2.490
C 1.525 1.437 -0.341
H -1.343 1.535 1.442
C -0.600 3.127 0.213
H -2.182 -0.374 0.486
C 0.496 0.982 0.486
C 1.491 2.713 -0.894
H 1.364 0.217 -3.200
H 2.302 3.047 -1.527
C 0.422 3.561 -0.624
H -0.598 -0.246 -1.575
H 2.335 -1.210 -3.636
O 2.046 -1.978 -1.247
H -1.425 3.786 0.444
C -1.790 -1.380 0.658
C -0.559 1.852 0.768
SMILES: CC(=O)C[C@@H]1CCC=C[C@@H]1c1ccccc1

23
C8H13NO
H -1.439 0.657 2.144
C 0.620 2.088 -0.936
C -1.005 -1.369 1.811
H 1.086 -1.533 -0.129
C -1.130 -0.095 1.428
H 1.051 1.002 0.744
H -1.418 -3.091 0.636
H 2.438 2.647 0.127
H 0.135 -3.126 1.432
C -0.758 -0.802 -0.949
H -0.361 -0.437 -1.895
H 0.232 -2.719 -1.099
H -1.651 1.036 -0.305
H 2.597 2.431 -1.624
O -0.164 2.312 -1.843
N 0.363 1.174 0.035
H 1.787 3.859 -0.997
C -0.854 0.370 0.027
H -1.246 -1.635 2.834
C -0.555 -2.471 0.898
H -1.768 -1.174 -1.140
C 1.948 2.798 -0.832
C 0.093 -1.922 -0.368
SMILES: CC(=O)N[C@@H]1C=CCCC1